Relaxed molecules, calculated positions (pm). Atoms in no particular order

Positions:
O1 25.6 -120.5 90.4
O2 -76.2 -167.4 -102.7
H3 6.7 257.6 -6.6
C4 8.4 158.2 37.2
O5 131.3 146.1 105.1
C6 -6.3 54.8 -73.8
H7 -75.9 150.3 106.3
H8 131.2 59.8 147.6
H9 -94.2 74.2 -135.3
C10 -15.6 -83.7 -17.4
H11 81.3 58.1 -138.6
O12 -79.9 -301.0 -49.5
H13 -36.7 -286.4 37.1

Bonds of each atom but hydrogen, with their lengths:
O1: C10 121.1
O2: C10 134.0, O12 143.9
C4: H3 108.6, O5 140.9, C6 152.4, H7 109.3
O5: C4 140.9, H8 96.2
C6: C4 152.4, H9 109.0, C10 149.8, H11 109.0
C10: O1 121.1, O2 134.0, C6 149.8
O12: O2 143.9, H13 97.9

Double bond: O1=C10

SMILES: O=C(CCO)OO

Atoms in the order of the SMILES: O1, C10, C6, C4, O5, O2, O12

Positions:
C1 151.2 -40.9 -130.4
H2 -154.8 268.3 -37.9
H3 175.8 106.0 96.9
Cl4 240.9 -240.4 428.8
H5 -276.3 387.0 7.3
O6 -467.4 259.1 -84.2
H7 -215.8 -71.2 -223.5
C8 204.7 -273.7 163.6
C9 215.0 -182.4 267.9
O10 11.5 -51.3 -167.2
H11 213.7 23.0 327.9
C12 -317.4 95.3 -153.8
H13 201.7 -104.4 -202.7
H14 -408.5 52.5 -193.7
C15 -205.7 22.9 -171.4
N16 -250.1 301.4 -38.2
H17 183.2 62.1 -142.6
H18 176.7 -296.6 -47.2
C19 184.8 0.0 115.6
O20 -24.1 147.9 -70.9
H21 212.9 -379.5 183.6
C22 -349.7 226.3 -88.1
C23 -66.7 50.6 -129.4
C24 184.5 -226.3 34.7
C25 205.4 -45.9 245.3
C26 174.4 -89.6 9.5

Bonds of each atom but hydrogen, with their lengths:
C1: O10 144.8, H13 108.7, H17 108.5, C26 149.9
Cl4: C9 173.0
O6: C22 122.2
C8: C9 139.0, H21 108.0, C24 138.8
C9: Cl4 173.0, C8 139.0, C25 138.7
O10: C1 144.8, C23 133.9
C12: H14 108.3, C15 134.3, C22 150.1
C15: H7 108.0, C12 134.3, C23 147.8
N16: H2 100.9, H5 100.4, C22 134.4
C19: H3 108.0, C25 139.1, C26 139.3
O20: C23 121.3
C22: O6 122.2, C12 150.1, N16 134.4
C23: O10 133.9, C15 147.8, O20 121.3
C24: C8 138.8, H18 108.2, C26 139.4
C25: C9 138.7, H11 107.9, C19 139.1
C26: C1 149.9, C19 139.3, C24 139.4

Double bonds: O6=C22, C12=C15, O20=C23
Aromatic bonds: C8:C9, C8:C24, C9:C25, C19:C25, C19:C26, C24:C26

SMILES: NC(=O)/C=C\C(=O)OCc1ccc(Cl)cc1

Atoms in the order of the SMILES: N16, C22, O6, C12, C15, C23, O20, O10, C1, C26, C24, C8, C9, Cl4, C25, C19

Positions:
H1 -290.9 231.0 -8.1
H2 -194.0 -8.5 16.0
C3 -238.9 229.2 -104.0
C4 188.9 -122.7 123.9
H5 -157.2 -39.9 -152.3
N6 -73.6 32.7 303.8
C7 -0.7 14.7 215.8
O8 -1.5 213.3 -92.6
C9 87.2 -9.0 101.3
C10 208.6 -184.2 -15.5
C11 11.1 -55.1 -21.9
H12 144.5 -196.7 190.4
C13 79.8 -150.1 -85.3
H14 281.0 -87.1 169.4
C15 -118.3 7.0 -61.6
H16 136.8 85.5 78.3
H17 -303.2 176.9 -174.8
H18 293.1 -138.8 -67.9
H19 227.5 -291.3 -10.9
C20 -108.3 156.5 -87.2
H21 49.3 -194.6 -179.1
H22 -220.8 330.9 -137.4

Bonds of each atom but hydrogen, with their lengths:
C3: H1 109.1, H17 109.0, C20 150.4, H22 108.6
C4: C9 154.2, C10 153.6, H12 108.9, H14 108.7
N6: C7 115.7
C7: N6 115.7, C9 146.3
O8: C20 121.1
C9: C4 154.2, C7 146.3, C11 152.0, H16 109.2
C10: C4 153.6, C13 150.4, H18 109.3, H19 108.9
C11: C9 152.0, C13 133.3, C15 148.9
C13: C10 150.4, C11 133.3, H21 108.2
C15: H2 109.5, H5 109.3, C11 148.9, C20 152.0
C20: C3 150.4, O8 121.1, C15 152.0

Double bonds: O8=C20, C11=C13
Triple bond: N6#C7

SMILES: CC(=O)CC1=CCC[C@@H]1C#N

Atoms in the order of the SMILES: C3, C20, O8, C15, C11, C13, C10, C4, C9, C7, N6

Positions:
H1 380.4 241.3 109.6
C2 199.1 -0.9 -44.3
H3 -1.3 187.9 87.0
H4 299.3 371.4 -85.0
C5 -269.3 -127.3 -161.5
H6 -103.0 222.0 227.2
H7 89.6 26.0 -226.8
H8 -249.2 -278.3 -307.9
H9 -317.0 -126.4 228.0
C10 271.5 267.6 -73.6
C11 34.4 -137.9 72.5
C12 153.4 -143.0 -22.2
C13 153.8 73.0 -153.4
H14 -403.5 -177.1 -317.2
H15 10.4 85.6 232.0
H16 231.3 -202.0 25.7
P17 -193.1 39.0 100.6
C18 -244.8 -49.0 253.5
H19 -331.0 -47.5 -122.3
C20 -57.4 142.3 168.5
C21 189.9 206.5 -168.2
C22 -309.6 -197.9 -268.0
O23 48.9 -159.7 191.1
C24 -96.9 -93.0 16.3
H25 -82.7 -231.7 -141.0
C26 -142.8 -153.5 -95.4
H27 314.8 4.6 136.0
H28 154.2 262.7 -253.5
H29 -293.8 22.8 319.2
H30 126.3 -188.7 -117.3
H31 -159.8 -93.9 304.5
C32 317.0 194.4 35.6
C33 280.8 61.1 50.3

Bonds of each atom but hydrogen, with their lengths:
C2: C12 150.9, C13 139.3, C33 139.5
C5: H19 108.2, C22 134.0, C26 145.1
C10: H4 108.1, C21 139.1, C32 139.1
C11: C12 152.2, O23 121.5, C24 149.7
C12: C2 150.9, C11 152.2, H16 108.8, H30 108.9
C13: C2 139.3, H7 108.3, C21 139.1
P17: C18 183.8, C20 183.6, C24 183.8
C18: H9 108.9, P17 183.8, H29 109.0, H31 108.8
C20: H3 108.9, H6 109.0, H15 108.8, P17 183.6
C21: C10 139.1, C13 139.1, H28 108.2
C22: C5 134.0, H8 108.2, H14 108.0
O23: C11 121.5
C24: C11 149.7, P17 183.8, C26 135.1
C26: C5 145.1, C24 135.1, H25 108.7
C32: H1 108.1, C10 139.1, C33 138.9
C33: C2 139.5, H27 108.1, C32 138.9

Double bonds: C5=C22, C11=O23, C24=C26
Aromatic bonds: C2:C13, C2:C33, C10:C21, C10:C32, C13:C21, C32:C33

SMILES: C=C/C=C(/C(=O)Cc1ccccc1)P(C)C

Atoms in the order of the SMILES: C22, C5, C26, C24, C11, O23, C12, C2, C33, C32, C10, C21, C13, P17, C20, C18

Positions:
C1 -83.9 175.6 4.5
C2 -154.0 101.6 114.8
C3 -6.4 -69.6 -15.3
C4 211.5 -20.9 -120.1
H5 26.9 7.9 -212.4
C6 -58.8 -185.9 24.5
H7 -132.8 -122.6 186.3
H8 72.7 -160.4 -192.3
H9 -159.3 148.5 211.9
H10 -240.6 43.4 86.7
C11 -18.6 54.7 65.4
H12 65.1 76.4 130.6
H13 424.7 45.4 -80.8
H14 -124.5 165.0 -95.0
C15 73.0 -63.0 -143.2
O16 -128.3 -206.6 139.4
C17 324.6 14.7 -98.7
H18 -41.8 272.4 26.9
H19 -49.5 -276.7 -33.5

Bonds of each atom but hydrogen, with their lengths:
C1: C2 150.2, C11 150.3, H14 108.0, H18 107.9
C2: C1 150.2, H9 108.0, H10 108.1, C11 151.6
C3: C6 133.6, C11 148.7, C15 150.7
C4: C15 146.6, C17 120.5
C6: C3 133.6, O16 135.9, H19 108.1
C11: C1 150.3, C2 151.6, C3 148.7, H12 108.3
C15: C3 150.7, C4 146.6, H5 109.3, H8 109.1
O16: C6 135.9, H7 96.3
C17: C4 120.5, H13 106.2

Double bond: C3=C6
Triple bond: C4#C17

SMILES: C#CC/C(=C/O)C1CC1

Atoms in the order of the SMILES: C17, C4, C15, C3, C6, O16, C11, C1, C2

Positions:
C1 -149.7 107.1 92.3
H2 492.4 4.3 -7.6
H3 320.6 -109.8 125.4
C4 77.5 -98.5 44.2
N5 395.5 12.5 -35.5
H6 331.9 63.4 154.5
O7 -323.3 -125.6 -44.8
H8 378.8 -57.9 -106.3
C9 -108.8 233.0 106.1
H10 -63.7 79.9 -100.7
H11 -51.8 282.3 28.3
H12 -130.5 290.0 195.2
H13 134.4 100.2 -0.3
H14 -319.8 74.3 -113.9
C15 -255.3 -11.0 -96.7
H16 -113.3 -167.9 47.0
H17 110.9 -194.0 83.2
C18 164.2 3.5 37.8
H19 -189.5 -196.2 -194.5
N20 -54.1 -100.6 0.8
C21 306.9 -11.4 79.0
C22 -123.7 22.5 -29.6
H23 -350.2 -129.5 -255.6
C24 -273.4 -129.7 -179.5
H25 -205.9 58.8 171.5

Bonds of each atom but hydrogen, with their lengths:
C1: C9 133.1, C22 150.6, H25 108.5
C4: H17 108.4, C18 134.0, N20 138.6
N5: H2 101.2, H8 101.2, C21 146.7
O7: C15 143.0, C24 143.7
C9: C1 133.1, H11 108.3, H12 108.0
C15: O7 143.0, H14 108.3, C22 151.5, C24 145.9
C18: C4 134.0, H13 108.1, C21 149.3
N20: C4 138.6, H16 100.8, C22 144.6
C21: H3 109.7, N5 146.7, H6 109.2, C18 149.3
C22: C1 150.6, H10 109.3, C15 151.5, N20 144.6
C24: O7 143.7, C15 145.9, H19 108.1, H23 108.1

Double bonds: C1=C9, C4=C18

SMILES: C=C[C@@H](N/C=C/CN)[C@H]1CO1

Atoms in the order of the SMILES: C9, C1, C22, N20, C4, C18, C21, N5, C15, C24, O7

Positions:
F1 144.5 155.6 -20.7
H2 25.3 -221.9 44.2
H3 0.3 -83.3 -162.8
O4 -186.0 102.8 21.2
O5 -121.8 127.3 -192.0
C6 -115.3 70.0 -70.5
C7 121.9 20.9 -5.0
H8 208.9 -32.2 -43.4
H9 -117.8 -133.8 103.7
C10 -8.7 -35.8 -65.6
H11 22.5 51.8 183.3
H12 154.5 -67.5 198.9
C13 -18.5 -123.9 61.1
H14 -188.3 197.0 -185.7
C15 78.3 -26.8 133.0

Bonds of each atom but hydrogen, with their lengths:
F1: C7 137.5
O4: C6 120.3
O5: C6 134.5, H14 96.5
C6: O4 120.3, O5 134.5, C10 150.3
C7: F1 137.5, H8 108.9, C10 154.7, C15 152.4
C10: H3 108.6, C6 150.3, C7 154.7, C13 154.6
C13: H2 108.7, H9 108.5, C10 154.6, C15 154.8
C15: C7 152.4, H11 108.7, H12 108.7, C13 154.8

Double bond: O4=C6

SMILES: O=C(O)[C@@H]1CC[C@@H]1F

Atoms in the order of the SMILES: O4, C6, O5, C10, C13, C15, C7, F1

Positions:
C1 -343.8 333.1 -80.5
H2 252.6 2.7 120.9
C3 27.7 -124.2 23.0
C4 263.2 -103.8 104.3
H5 -448.8 358.9 -75.7
C6 157.1 -181.3 57.2
C7 -120.8 37.5 -27.3
H8 467.0 -105.4 170.6
H9 -64.2 481.6 -148.5
H10 83.8 78.3 4.3
N11 407.1 -295.7 121.4
C12 -80.0 274.9 -94.0
C13 304.9 -369.7 77.1
C14 -131.1 401.2 -120.5
N15 -260.7 432.2 -114.5
H16 103.4 -384.1 6.2
H17 -117.1 -288.7 21.1
N18 10.5 9.9 0.8
H19 -294.4 -95.5 -41.4
H20 -375.9 129.7 -22.0
C21 -96.1 -184.0 8.5
H22 324.2 -475.7 66.7
C23 -167.1 172.0 -57.6
H24 26.3 258.1 -104.5
C25 -189.2 -82.6 -22.5
C26 -303.0 203.9 -51.2
C27 384.3 -164.9 134.1
C28 180.5 -318.4 43.7

Bonds of each atom but hydrogen, with their lengths:
C1: H5 108.2, N15 133.7, C26 138.6
C3: C6 145.5, N18 137.0, C21 138.2
C4: H2 108.3, C6 139.6, C27 138.9
C6: C3 145.5, C4 139.6, C28 139.7
C7: N18 137.1, C23 145.4, C25 138.3
N11: C13 133.7, C27 133.4
C12: C14 138.8, C23 139.6, H24 108.1
C13: N11 133.7, H22 108.2, C28 138.6
C14: H9 108.3, C12 138.8, N15 133.4
N15: C1 133.7, C14 133.4
N18: C3 137.0, C7 137.1, H10 100.3
C21: C3 138.2, H17 107.5, C25 141.1
C23: C7 145.4, C12 139.6, C26 139.7
C25: C7 138.3, H19 107.7, C21 141.1
C26: C1 138.6, H20 108.0, C23 139.7
C27: C4 138.9, H8 108.2, N11 133.4
C28: C6 139.7, C13 138.6, H16 108.0

Aromatic bonds: C1:N15, C1:C26, C3:N18, C3:C21, C4:C6, C4:C27, C6:C28, C7:N18, C7:C25, N11:C13, N11:C27, C12:C14, C12:C23, C13:C28, C14:N15, C21:C25, C23:C26

SMILES: c1cc(-c2ccc(-c3ccncc3)[nH]2)ccn1

Atoms in the order of the SMILES: C13, C28, C6, C3, C21, C25, C7, C23, C26, C1, N15, C14, C12, N18, C4, C27, N11